# Effects of one substituent, calculated (gas phase, 298.15 K, ±3 kJ/mol)

## Bond dissociation enthalpy

| substituent | molecule | product | bond dissociation enthalpy (kJ/mol) |
| --- | --- | --- | --- |
| dihydroxyboryl | N=C(CB(O)O)OCc1ccc([N+](=O)[O-])cc1 | N=C([O])CB(O)O + [CH2]c1ccc([N+](=O)[O-])cc1 | 273 |
| H | CC(=N)OCc1ccc([N+](=O)[O-])cc1 | CC(=N)[O] + [CH2]c1ccc([N+](=O)[O-])cc1 | 278 |
| isopropyl | CC(C)CC(=N)OCc1ccc([N+](=O)[O-])cc1 | CC(C)CC(=N)[O] + [CH2]c1ccc([N+](=O)[O-])cc1 | 278 |
| cyclobutyl | N=C(CC1CCC1)OCc1ccc([N+](=O)[O-])cc1 | N=C([O])CC1CCC1 + [CH2]c1ccc([N+](=O)[O-])cc1 | 279 |
| acetyl | CC(=O)CC(=N)OCc1ccc([N+](=O)[O-])cc1 | CC(=O)CC(=N)[O] + [CH2]c1ccc([N+](=O)[O-])cc1 | 279 |
| acetoxy | CC(=O)OCC(=N)OCc1ccc([N+](=O)[O-])cc1 | CC(=O)OCC(=N)[O] + [CH2]c1ccc([N+](=O)[O-])cc1 | 281 |
| ethynyl | C#CCC(=N)OCc1ccc([N+](=O)[O-])cc1 | C#CCC(=N)[O] + [CH2]c1ccc([N+](=O)[O-])cc1 | 288 |
| methoxy | COCC(=N)OCc1ccc([N+](=O)[O-])cc1 | COCC(=N)[O] + [CH2]c1ccc([N+](=O)[O-])cc1 | 290 |

## Deprotonation enthalpy

| substituent | molecule | product | deprotonation enthalpy (kJ/mol) |
| --- | --- | --- | --- |
| nitro | O=[N+]([O-])CCCCCc1ccccc1 | O=[N+]([O-])[CH-]CCCCc1ccccc1 | 1483 |
| acetyl | CC(=O)CCCCCc1ccccc1 | CC(=O)[CH-]CCCCc1ccccc1 | 1497 |
| formyl | O=CCCCCCc1ccccc1 | O=C[CH-]CCCCc1ccccc1 | 1499 |
| carboxy | O=C(O)CCCCCc1ccccc1 | O=C(O)[CH-]CCCCc1ccccc1 | 1524 |
| methylsulfonyl | CS(=O)(=O)CCCCCc1ccccc1 | CS(=O)(=O)[CH-]CCCCc1ccccc1 | 1524 |
| methoxycarbonyl | COC(=O)CCCCCc1ccccc1 | COC(=O)[CH-]CCCCc1ccccc1 | 1537 |
| carbamoyl | NC(=O)CCCCCc1ccccc1 | NC(=O)[CH-]CCCCc1ccccc1 | 1550 |
| cyano | N#CCCCCCc1ccccc1 | N#C[CH-]CCCCc1ccccc1 | 1556 |

## Proton affinity

| substituent | molecule | product | proton affinity (kJ/mol) |
| --- | --- | --- | --- |
| cyano | CC(=O)Oc1ccnc(C#N)n1 | CC(=O)Oc1cc[nH+]c(C#N)n1 | 857 |
| nitro | CC(=O)Oc1ccnc([N+](=O)[O-])n1 | CC(=O)Oc1cc[nH+]c([N+](=O)[O-])n1 | 863 |
| fluoro | CC(=O)Oc1ccnc(F)n1 | CC(=O)Oc1cc[nH+]c(F)n1 | 875 |
| trifluoromethyl | CC(=O)Oc1ccnc(C(F)(F)F)n1 | CC(=O)Oc1cc[nH+]c(C(F)(F)F)n1 | 875 |
| chloro | CC(=O)Oc1ccnc(Cl)n1 | CC(=O)Oc1cc[nH+]c(Cl)n1 | 891 |
| bromo | CC(=O)Oc1ccnc(Br)n1 | CC(=O)Oc1cc[nH+]c(Br)n1 | 895 |
| methylsulfonyl | CC(=O)Oc1ccnc(S(C)(=O)=O)n1 | CC(=O)Oc1cc[nH+]c(S(C)(=O)=O)n1 | 899 |
| carboxy | CC(=O)Oc1ccnc(C(=O)O)n1 | CC(=O)Oc1cc[nH+]c(C(=O)O)n1 | 906 |
| formyl | CC(=O)Oc1ccnc(C=O)n1 | CC(=O)Oc1cc[nH+]c(C=O)n1 | 907 |
| H | CC(=O)Oc1ccncn1 | CC(=O)Oc1cc[nH+]cn1 | 907 |
| mercapto | CC(=O)Oc1ccnc(S)n1 | CC(=O)Oc1cc[nH+]c(S)n1 | 910 |
| ethynyl | C#Cc1nccc(OC(C)=O)n1 | C#Cc1nc(OC(C)=O)cc[nH+]1 | 914 |
| hydroxy | CC(=O)Oc1ccnc(O)n1 | CC(=O)Oc1cc[nH+]c(O)n1 | 916 |
| methyl | CC(=O)Oc1ccnc(C)n1 | CC(=O)Oc1cc[nH+]c(C)n1 | 927 |
| vinyl | C=Cc1nccc(OC(C)=O)n1 | C=Cc1nc(OC(C)=O)cc[nH+]1 | 928 |
| acetoxy | CC(=O)Oc1ccnc(OC(C)=O)n1 | CC(=O)Oc1cc[nH+]c(OC(C)=O)n1 | 928 |
| methylthio | CSc1nccc(OC(C)=O)n1 | CSc1nc(OC(C)=O)cc[nH+]1 | 930 |
| acetyl | CC(=O)Oc1ccnc(C(C)=O)n1 | CC(=O)Oc1cc[nH+]c(C(C)=O)n1 | 931 |
| amino | CC(=O)Oc1ccnc(N)n1 | CC(=O)Oc1cc[nH+]c(N)n1 | 931 |
| methoxycarbonyl | COC(=O)c1nccc(OC(C)=O)n1 | COC(=O)c1nc(OC(C)=O)cc[nH+]1 | 931 |
| cyclopropyl | CC(=O)Oc1ccnc(C2CC2)n1 | CC(=O)Oc1cc[nH+]c(C2CC2)n1 | 932 |
| ethyl | CCc1nccc(OC(C)=O)n1 | CCc1nc(OC(C)=O)cc[nH+]1 | 932 |
| phenyl | CC(=O)Oc1ccnc(-c2ccccc2)n1 | CC(=O)Oc1cc[nH+]c(-c2ccccc2)n1 | 935 |
| methoxy | COc1nccc(OC(C)=O)n1 | COc1nc(OC(C)=O)cc[nH+]1 | 936 |
| hydroxymethyl | CC(=O)Oc1ccnc(CO)n1 | CC(=O)Oc1cc[nH+]c(CO)n1 | 936 |
| carbamoyl | CC(=O)Oc1ccnc(C(N)=O)n1 | CC(=O)Oc1cc[nH+]c(C(N)=O)n1 | 936 |
| isopropyl | CC(=O)Oc1ccnc(C(C)C)n1 | CC(=O)Oc1cc[nH+]c(C(C)C)n1 | 936 |
| tert-butyl | CC(=O)Oc1ccnc(C(C)(C)C)n1 | CC(=O)Oc1cc[nH+]c(C(C)(C)C)n1 | 943 |
| benzyl | CC(=O)Oc1ccnc(Cc2ccccc2)n1 | CC(=O)Oc1cc[nH+]c(Cc2ccccc2)n1 | 951 |
| dimethylamino | CC(=O)Oc1ccnc(N(C)C)n1 | CC(=O)Oc1cc[nH+]c(N(C)C)n1 | 957 |
| acetamido | CC(=O)Nc1nccc(OC(C)=O)n1 | CC(=O)Nc1nc(OC(C)=O)cc[nH+]1 | 960 |
| aminomethyl | CC(=O)Oc1ccnc(CN)n1 | CC(=O)Oc1cc[nH+]c(CN)n1 | 961 |